Conformers, calculated (gas phase, atoms numbered as in the SMILES, hydrogens last, machine-learned potential, ±0.4 kJ/mol)

CC(=O)OCO[P@@](=O)(O)OP(=O)(O)O

conformer  shape                                                                                                                                                          relative energy (kJ/mol)
1          C1-C2-O4-C5 -177°; C2-O4-C5-O6 80°; O4-C5-O6-P7 -156°; C5-O6-P7-O8 -161°; O6-P7-O9-H20 88°; hydrogen bond O9-H···O12 1.73 Å; hydrogen bond O14-H···O3 1.73 Å   0.0
2          C1-C2-O4-C5 -179°; C2-O4-C5-O6 79°; O4-C5-O6-P7 -160°; C5-O6-P7-O8 176°; O6-P7-O9-H20 -173°; hydrogen bond O13-H···O8 1.94 Å; hydrogen bond O14-H···O3 1.83 Å  6.7
3          C1-C2-O4-C5 -177°; C2-O4-C5-O6 92°; O4-C5-O6-P7 -78°; C5-O6-P7-O8 -160°; O6-P7-O9-H20 66°; hydrogen bond O9-H···O3 1.80 Å; hydrogen bond O13-H···O8 1.79 Å     7.7

Nc1ncc(NC(=O)O)s1

conformer  shape                                                                      relative energy (kJ/mol)
1          H11-N1-C2-N3 146°; C4-C5-N6-C7 -179°; C5-N6-C7-O8 0°; N6-C7-O9-H15 -180°   0.0
2          H11-N1-C2-N3 14°; C4-C5-N6-C7 -1°; C5-N6-C7-O8 -1°; N6-C7-O9-H15 -180°     5.9
3          H11-N1-C2-N3 -144°; C4-C5-N6-C7 0°; C5-N6-C7-O8 -180°; N6-C7-O9-H15 -180°  13.9

C[C@@H](c1ccc[nH]1)[C@@]12CCCC[C@@H]1CCC[C@@H]2C(=O)c1cc[nH]c1

conformer  shape                                                                                                                                                                                                                       relative energy (kJ/mol)
1          C1-C2-C3-C4 -144°; C1-C2-C8-C9 49°; C16-C17-C18-O19 -77°; C17-C18-C20-C21 -179°; C2 on C8 axial; C17 on C8 equatorial; C14 on C13 axial; C2 on C8 equatorial; C9 on C8 axial; C12 on C13 equatorial; C18 on C17 equatorial  0.0
2          C1-C2-C3-C4 38°; C1-C2-C8-C9 59°; C16-C17-C18-O19 -79°; C17-C18-C20-C21 1°; C2 on C8 axial; C17 on C8 equatorial; C14 on C13 axial; C2 on C8 equatorial; C9 on C8 axial; C12 on C13 equatorial; C18 on C17 equatorial       5.3
3          C1-C2-C3-C4 -129°; C1-C2-C8-C9 -73°; C16-C17-C18-O19 -40°; C17-C18-C20-C21 -2°; C2 on C8 equatorial; C17 on C8 axial; C14 on C13 equatorial; C2 on C8 axial; C9 on C8 equatorial; C12 on C13 axial; C18 on C17 axial        8.6
4          C1-C2-C3-C4 -126°; C1-C2-C8-C9 46°; C16-C17-C18-O19 124°; C17-C18-C20-C21 6°; hydrogen bond N7-H···O19 1.95 Å                                                                                                               34.8
5          C1-C2-C3-C4 -141°; C1-C2-C8-C9 -158°; C16-C17-C18-O19 125°; C17-C18-C20-C21 4°; C2 on C8 axial; C17 on C8 equatorial; C14 on C13 axial; C2 on C8 equatorial; C9 on C8 axial; C12 on C13 equatorial; C18 on C17 equatorial   35.2

C[C@@H](c1ccc[nH]1)[C@@]12CCCC[C@H]1CCC[C@H]2C(=O)c1cc[nH]c1

conformer  shape                                                                                                                                                                                                                                                            relative energy (kJ/mol)
1          C1-C2-C3-C4 -120°; C1-C2-C8-C9 44°; C16-C17-C18-O19 46°; C17-C18-C20-C21 -176°; C2 on C8 axial; C17 on C8 equatorial; C14 on C13 equatorial; C2 on C8 axial; C9 on C8 equatorial; C12 on C13 equatorial; C18 on C17 equatorial; hydrogen bond N7-H···O19 1.90 Å  0.0
2          C1-C2-C3-C4 56°; C1-C2-C8-C9 -90°; C16-C17-C18-O19 28°; C17-C18-C20-C21 23°; C2 on C8 axial; C17 on C8 equatorial; C14 on C13 equatorial; C2 on C8 axial; C9 on C8 equatorial; C12 on C13 equatorial; C18 on C17 equatorial; hydrogen bond N7-H···O19 2.07 Å     16.4
3          C1-C2-C3-C4 34°; C1-C2-C8-C9 -100°; C16-C17-C18-O19 38°; C17-C18-C20-C21 -173°; C2 on C8 axial; C17 on C8 equatorial; C14 on C13 equatorial; C2 on C8 axial; C9 on C8 equatorial; C12 on C13 equatorial; C18 on C17 equatorial; hydrogen bond N7-H···O19 1.90 Å  16.6
4          C1-C2-C3-C4 48°; C1-C2-C8-C9 51°; C16-C17-C18-O19 41°; C17-C18-C20-C21 -176°; C2 on C8 axial; C17 on C8 equatorial; C14 on C13 equatorial; C2 on C8 axial; C9 on C8 equatorial; C12 on C13 equatorial; C18 on C17 equatorial                                     25.4
5          C1-C2-C3-C4 -109°; C1-C2-C8-C9 -89°; C16-C17-C18-O19 24°; C17-C18-C20-C21 28°; C2 on C8 axial; C17 on C8 equatorial; C14 on C13 equatorial; C2 on C8 axial; C9 on C8 equatorial; C12 on C13 equatorial; C18 on C17 equatorial                                    29.1

C[C@@H](c1ccc[nH]1)[C@]12CCCC[C@@H]1CCC[C@@H]2C(=O)c1cc[nH]c1

conformer  shape                                                                                                           relative energy (kJ/mol)
1          C1-C2-C3-C4 37°; C1-C2-C8-C9 73°; C16-C17-C18-O19 -99°; C17-C18-C20-C21 -175°; hydrogen bond N7-H···O19 1.96 Å  0.0
2          C1-C2-C3-C4 -150°; C1-C2-C8-C9 157°; C16-C17-C18-O19 -69°; C17-C18-C20-C21 -167°                                1.3
3          C1-C2-C3-C4 -148°; C1-C2-C8-C9 156°; C16-C17-C18-O19 -72°; C17-C18-C20-C21 18°                                  6.9
4          C1-C2-C3-C4 39°; C1-C2-C8-C9 -165°; C16-C17-C18-O19 -36°; C17-C18-C20-C21 166°                                  17.6
5          C1-C2-C3-C4 -122°; C1-C2-C8-C9 -45°; C16-C17-C18-O19 145°; C17-C18-C20-C21 -22°                                 18.8

C[C@@H](c1ccc[nH]1)[C@]12CCCC[C@@H]1CCC[C@H]2C(=O)c1cc[nH]c1

conformer  shape                                                                           relative energy (kJ/mol)
1          C1-C2-C3-C4 49°; C1-C2-C8-C9 -58°; C16-C17-C18-O19 53°; C17-C18-C20-C21 180°    0.0
2          C1-C2-C3-C4 50°; C1-C2-C8-C9 -60°; C16-C17-C18-O19 97°; C17-C18-C20-C21 -2°     1.7
3          C1-C2-C3-C4 -118°; C1-C2-C8-C9 -53°; C16-C17-C18-O19 50°; C17-C18-C20-C21 0°    2.7
4          C1-C2-C3-C4 -141°; C1-C2-C8-C9 158°; C16-C17-C18-O19 63°; C17-C18-C20-C21 173°  6.6